**Calculated effects of one substituent (gas phase, 298.15 K, machine-learned potential, ±0.5 kcal/mol)**

Bond dissociation enthalpy

substituent: molecule; product; bond dissociation enthalpy (kcal/mol)
- allyl: C=CCCC(=O)OC(C=C)CC; C=[C]C(CC)OC(=O)CCC=C + [H]; 108.9
- ethyl: C=CC(CC)OC(=O)CCC; C=[C]C(CC)OC(=O)CCC + [H]; 109.4
- isopropyl: C=CC(CC)OC(=O)CC(C)C; C=[C]C(CC)OC(=O)CC(C)C + [H]; 109.5
- H: C=CC(CC)OC(C)=O; C=[C]C(CC)OC(C)=O + [H]; 109.5
- cyanomethyl: C=CC(CC)OC(=O)CCC#N; C=[C]C(CC)OC(=O)CCC#N + [H]; 109.7
- methylthio: C=CC(CC)OC(=O)CSC; C=[C]C(CC)OC(=O)CSC + [H]; 109.9

Deprotonation enthalpy

substituent: molecule; product; deprotonation enthalpy (kcal/mol)
- nitro: CN(C[N+](=O)[O-])C(=O)CS(C)(=O)=O; CN([CH-][N+](=O)[O-])C(=O)CS(C)(=O)=O; 335.7
- formyl: CN(CC=O)C(=O)CS(C)(=O)=O; CN([CH-]C=O)C(=O)CS(C)(=O)=O; 337.9
- acetyl: CC(=O)CN(C)C(=O)CS(C)(=O)=O; CC(=O)[CH-]N(C)C(=O)CS(C)(=O)=O; 342.4
- carboxy: CN(CC(=O)O)C(=O)CS(C)(=O)=O; CN([CH-]C(=O)O)C(=O)CS(C)(=O)=O; 344.0
- methoxycarbonyl: COC(=O)CN(C)C(=O)CS(C)(=O)=O; COC(=O)[CH-]N(C)C(=O)CS(C)(=O)=O; 347.3
- cyano: CN(CC#N)C(=O)CS(C)(=O)=O; CN([CH-]C#N)C(=O)CS(C)(=O)=O; 348.1
- methylsulfonyl: CN(CS(C)(=O)=O)C(=O)CS(C)(=O)=O; CN([CH-]S(C)(=O)=O)C(=O)CS(C)(=O)=O; 355.1
- carbamoyl: CN(CC(N)=O)C(=O)CS(C)(=O)=O; CN([CH-]C(N)=O)C(=O)CS(C)(=O)=O; 355.5